**Calculated bond dissociation enthalpy by substituent (isolated molecules, 298.15 K, machine-learned potential, ±0.5 kcal/mol)**

substituent: molecule | product | bond dissociation enthalpy (kcal/mol)
formyl: COC(=O)CCC(C)C=O | COC(=O)CC[CH]C=O + [CH3] | 80.1
hydroxymethyl: COC(=O)CCC(C)CO | COC(=O)CC[CH]CO + [CH3] | 88.6
amino: COC(=O)CCC(C)N | COC(=O)CC[CH]N + [CH3] | 82.9
cyclopropyl: COC(=O)CCC(C)C1CC1 | COC(=O)CC[CH]C1CC1 + [CH3] | 87.3
methylsulfonyl: COC(=O)CCC(C)S(C)(=O)=O | COC(=O)CC[CH]S(C)(=O)=O + [CH3] | 90.5
acetyl: COC(=O)CCC(C)C(C)=O | COC(=O)CC[CH]C(C)=O + [CH3] | 81.3
dimethylamino: COC(=O)CCC(C)N(C)C | COC(=O)CC[CH]N(C)C + [CH3] | 81.9
nitro: COC(=O)CCC(C)[N+](=O)[O-] | COC(=O)CC[CH][N+](=O)[O-] + [CH3] | 88.4
methylthio: COC(=O)CCC(C)SC | COC(=O)CC[CH]SC + [CH3] | 82.4
fluoro: COC(=O)CCC(C)F | COC(=O)CC[CH]F + [CH3] | 93.0
chloro: COC(=O)CCC(C)Cl | COC(=O)CC[CH]Cl + [CH3] | 89.5
methoxycarbonyl: COC(=O)CCC(C)C(=O)OC | COC(=O)[CH]CCC(=O)OC + [CH3] | 83.8
bromo: COC(=O)CCC(C)Br | COC(=O)CC[CH]Br + [CH3] | 90.3
trifluoromethyl: COC(=O)CCC(C)C(F)(F)F | COC(=O)CC[CH]C(F)(F)F + [CH3] | 90.7
vinyl: C=CC(C)CCC(=O)OC | C=C[CH]CCC(=O)OC + [CH3] | 75.4
nitroamino: COC(=O)CCC(C)N[N+](=O)[O-] | COC(=O)CC[CH]N[N+](=O)[O-] + [CH3] | 82.6
aminomethyl: COC(=O)CCC(C)CN | COC(=O)CC[CH]CN + [CH3] | 88.6
hydroxy: COC(=O)CCC(C)O | COC(=O)CC[CH]O + [CH3] | 85.3
tert-butyl: COC(=O)CCC(C)C(C)(C)C | COC(=O)CC[CH]C(C)(C)C + [CH3] | 85.8
acetamido: COC(=O)CCC(C)NC(C)=O | COC(=O)CC[CH]NC(C)=O + [CH3] | 83.0
mercapto: COC(=O)CCC(C)S | COC(=O)CC[CH]S + [CH3] | 84.6
cyano: COC(=O)CCC(C)C#N | COC(=O)CC[CH]C#N + [CH3] | 83.1
carboxy: COC(=O)CCC(C)C(=O)O | COC(=O)CC[CH]C(=O)O + [CH3] | 83.4
phenyl: COC(=O)CCC(C)c1ccccc1 | COC(=O)CC[CH]c1ccccc1 + [CH3] | 78.6
H: CCCCC(=O)OC | [CH3] + [CH2]CCC(=O)OC | 89.9
isopropyl: COC(=O)CCC(C)C(C)C | COC(=O)CC[CH]C(C)C + [CH3] | 87.0
acetoxy: COC(=O)CCC(C)OC(C)=O | COC(=O)CC[CH]OC(C)=O + [CH3] | 91.0
methyl: COC(=O)CCC(C)C | C[CH]CCC(=O)OC + [CH3] | 88.3
ethynyl: C#CC(C)CCC(=O)OC | C#C[CH]CCC(=O)OC + [CH3] | 79.1
methoxy: COC(=O)CCC(C)OC | CO[CH]CCC(=O)OC + [CH3] | 86.2
carbamoyl: COC(=O)CCC(C)C(N)=O | COC(=O)CC[CH]C(N)=O + [CH3] | 85.2
benzyl: COC(=O)CCC(C)Cc1ccccc1 | COC(=O)CC[CH]Cc1ccccc1 + [CH3] | 89.0
ethyl: CCC(C)CCC(=O)OC | CC[CH]CCC(=O)OC + [CH3] | 87.7

carbamoyl: N#CCSCC(N)=O | N#C[CH]SCC(N)=O + [H] | 84.3
4-(trifluoromethyl)phenyl: N#CCSCc1ccc(C(F)(F)F)cc1 | N#C[CH]SCc1ccc(C(F)(F)F)cc1 + [H] | 86.1
hydroxymethyl: N#CCSCCO | N#C[CH]SCCO + [H] | 86.4
bromo: N#CCSCBr | N#C[CH]SCBr + [H] | 87.2
nitro: N#CCSC[N+](=O)[O-] | N#C[CH]SC[N+](=O)[O-] + [H] | 88.3
hydroxy: N#CCSCO | N#C[CH]SCO + [H] | 87.3
aminomethyl: N#CCSCCN | N#C[CH]SCCN + [H] | 84.8
ethynyl: C#CCSCC#N | C#CCS[CH]C#N + [H] | 86.4
mercapto: N#CCSCS | N#C[CH]SCS + [H] | 85.6
methylthio: CSCSCC#N | CSCS[CH]C#N + [H] | 87.1
4-chlorophenyl: N#CCSCc1ccc(Cl)cc1 | N#C[CH]SCc1ccc(Cl)cc1 + [H] | 86.1
methyl: CCSCC#N | CCS[CH]C#N + [H] | 84.0
acetamido: CC(=O)NCSCC#N | CC(=O)NCS[CH]C#N + [H] | 85.3
cyano: N#CCSCC#N | N#C[CH]SCC#N + [H] | 88.8
benzyl: N#CCSCCc1ccccc1 | N#C[CH]SCCc1ccccc1 + [H] | 84.6
vinyl: C=CCSCC#N | C=CCS[CH]C#N + [H] | 85.9
cyclopropyl: N#CCSCC1CC1 | N#C[CH]SCC1CC1 + [H] | 85.1
tert-butyl: CC(C)(C)CSCC#N | CC(C)(C)CS[CH]C#N + [H] | 83.6
acetyl: CC(=O)CSCC#N | CC(=O)CS[CH]C#N + [H] | 85.5
H: CSCC#N | CS[CH]C#N + [H] | 84.2
methylsulfonyl: CS(=O)(=O)CSCC#N | CS(=O)(=O)CS[CH]C#N + [H] | 88.7
acetoxy: CC(=O)OCSCC#N | CC(=O)OCS[CH]C#N + [H] | 87.6
allyl: C=CCCSCC#N | C=CCCS[CH]C#N + [H] | 84.6
dimethylamino: CN(C)CSCC#N | CN(C)CS[CH]C#N + [H] | 86.2
amino: N#CCSCN | N#C[CH]SCN + [H] | 83.5
isopropyl: CC(C)CSCC#N | CC(C)CS[CH]C#N + [H] | 83.7
trifluoromethyl: N#CCSCC(F)(F)F | N#C[CH]SCC(F)(F)F + [H] | 87.0
fluoro: N#CCSCF | N#C[CH]SCF + [H] | 87.4
chloro: N#CCSCCl | N#C[CH]SCCl + [H] | 87.3
phenyl: N#CCSCc1ccccc1 | N#C[CH]SCc1ccccc1 + [H] | 86.1
ethyl: CCCSCC#N | CCCS[CH]C#N + [H] | 83.8
methoxy: COCSCC#N | COCS[CH]C#N + [H] | 86.9
formyl: N#CCSCC=O | N#C[CH]SCC=O + [H] | 86.5
carboxy: N#CCSCC(=O)O | N#C[CH]SCC(=O)O + [H] | 86.6
methoxycarbonyl: COC(=O)CSCC#N | COC(=O)CS[CH]C#N + [H] | 86.3

benzyl: NCOC(=O)NCCc1ccccc1 | [CH2]N + [O]C(=O)NCCc1ccccc1 | 87.0
chloro: NCOC(=O)NCCl | [CH2]N + [O]C(=O)NCCl | 89.7
cyclopropyl: NCOC(=O)NCC1CC1 | [CH2]N + [O]C(=O)NCC1CC1 | 86.8
hydroxymethyl: NCOC(=O)NCCO | [CH2]N + [O]C(=O)NCCO | 87.6
formyl: NCOC(=O)NCC=O | [CH2]N + [O]C(=O)NCC=O | 88.1
carboxy: NCOC(=O)NCC(=O)O | [CH2]N + [O]C(=O)NCC(=O)O | 86.2
trifluoromethyl: NCOC(=O)NCC(F)(F)F | [CH2]N + [O]C(=O)NCC(F)(F)F | 88.8
methylsulfonyl: CS(=O)(=O)CNC(=O)OCN | CS(=O)(=O)CNC([O])=O + [CH2]N | 91.0
ethynyl: C#CCNC(=O)OCN | C#CCNC([O])=O + [CH2]N | 87.8
bromo: NCOC(=O)NCBr | [CH2]N + [O]C(=O)NCBr | 89.3
H: CNC(=O)OCN | CNC([O])=O + [CH2]N | 87.7
aminomethyl: NCCNC(=O)OCN | NCCNC([O])=O + [CH2]N | 86.3
methylthio: CSCNC(=O)OCN | CSCNC([O])=O + [CH2]N | 87.7
amino: NCNC(=O)OCN | NCNC([O])=O + [CH2]N | 87.6
phenyl: NCOC(=O)NCc1ccccc1 | [CH2]N + [O]C(=O)NCc1ccccc1 | 87.3
fluoro: NCOC(=O)NCF | [CH2]N + [O]C(=O)NCF | 89.4
methoxy: COCNC(=O)OCN | COCNC([O])=O + [CH2]N | 87.5
acetamido: CC(=O)NCNC(=O)OCN | CC(=O)NCNC([O])=O + [CH2]N | 88.1
acetoxy: CC(=O)OCNC(=O)OCN | CC(=O)OCNC([O])=O + [CH2]N | 88.5
vinyl: C=CCNC(=O)OCN | C=CCNC([O])=O + [CH2]N | 87.1
methyl: CCNC(=O)OCN | CCNC([O])=O + [CH2]N | 86.9
isopropyl: CC(C)CNC(=O)OCN | CC(C)CNC([O])=O + [CH2]N | 88.4
methoxycarbonyl: COC(=O)CNC(=O)OCN | COC(=O)CNC([O])=O + [CH2]N | 89.5
dimethylamino: CN(C)CNC(=O)OCN | CN(C)CNC([O])=O + [CH2]N | 86.9
acetyl: CC(=O)CNC(=O)OCN | CC(=O)CNC([O])=O + [CH2]N | 88.5
hydroxy: NCOC(=O)NCO | [CH2]N + [O]C(=O)NCO | 88.7
carbamoyl: NCOC(=O)NCC(N)=O | [CH2]N + NC(=O)CNC([O])=O | 88.1
ethyl: CCCNC(=O)OCN | CCCNC([O])=O + [CH2]N | 86.7
tert-butyl: CC(C)(C)CNC(=O)OCN | CC(C)(C)CNC([O])=O + [CH2]N | 88.7
nitro: NCOC(=O)NC[N+](=O)[O-] | [CH2]N + [O]C(=O)NC[N+](=O)[O-] | 90.4
cyano: N#CCNC(=O)OCN | N#CCNC([O])=O + [CH2]N | 89.5
mercapto: NCOC(=O)NCS | [CH2]N + [O]C(=O)NCS | 88.6